## Reaction enthalpies from bond strengths (computed, isolated molecules, 298.15 K, bond dissociation enthalpies in kcal/mol, from a machine-learned potential, ±0.5 kcal/mol)

C#Cc1cccc(C(N)=O)n1 + N → C#Cc1cccc(N)n1 + NC=O: ΔH 8.2 kcal/mol
  broken: C-C in C#Cc1cccc(C(N)=O)n1 100.1, N-H in N 107.2
  formed: C-N in C#Cc1cccc(N)n1 105.3, C-H in NC=O 93.8